Geometry (computed, gas phase, Å, at the energy minimum)

O=CC1=C[C@@H]2C=CC[C@H]1C2, C9H10O:

Rotational constants (GHz): 2.517, 1.173, 1.043

20
O=CC1=C[C@@H]2C=CC[C@H]1C2
C 1.349 -0.537 0.663
H 1.499 1.320 -1.568
C 0.202 -0.026 1.550
H -0.188 1.075 -1.956
H 0.006 2.936 -0.233
C 0.668 -0.486 -0.713
H 2.236 0.092 0.728
C 0.546 0.984 -1.150
C 0.002 1.446 1.244
H 1.608 -1.563 0.921
H 0.338 -0.204 2.614
H -2.615 -1.917 -0.867
H -0.296 2.118 2.038
C 0.162 1.889 -0.008
O -1.432 -1.724 -2.489
H -1.914 -0.952 1.434
C -1.653 -1.594 -1.302
H 1.160 -1.075 -1.483
C -0.972 -0.764 0.936
C -0.704 -1.017 -0.357

O=[N+]([O-])C1=C[C@@H]2C=CC[C@H]1C2, C8H9NO2:

Rotational constants (GHz): 2.162, 0.948, 0.845

20
O=[N+]([O-])C1=C[C@@H]2C=CC[C@H]1C2
H -1.702 -0.894 1.011
H 0.293 0.213 2.222
H 1.445 2.281 -1.168
C 0.041 0.542 -1.463
H -1.067 1.267 1.913
C -0.273 0.699 1.423
N 0.647 -2.425 0.662
C -0.907 -0.357 0.502
C 0.621 1.649 0.667
C 0.162 -1.265 -0.047
H 0.000 0.788 -2.521
O 0.170 -2.627 1.775
H -1.865 1.263 -0.642
C 0.776 1.599 -0.660
O 1.491 -3.127 0.123
H 1.159 2.389 1.245
H 1.571 -1.196 -1.672
C 0.717 -0.782 -1.160
C -1.333 0.327 -0.806
H -1.947 -0.344 -1.405